Distorted molecules, calculated positions (Å) and forces (eV/Å, ±0.009). Atoms in the order of the SMILES, hydrogens last

# C=CCCO/C=C/C(C)=O

Energy above the relaxed shape: 1.687 eV

22
positions, forces
C -3.295 0.109 2.761 1.261 2.541 -7.665
C -2.722 -0.075 1.471 -1.365 -0.546 4.975
C -1.906 -1.263 1.183 2.985 -0.969 4.494
C -0.431 -0.964 0.799 -3.347 3.227 -1.488
O -0.614 -0.247 -0.517 1.058 -0.282 1.110
C 0.520 0.277 -1.043 -0.248 -2.180 0.126
C 1.782 0.001 -0.651 0.551 0.742 1.002
C 2.948 0.574 -1.355 1.774 -0.812 -0.184
C 2.688 1.220 -2.752 3.692 0.972 1.494
O 4.120 0.424 -0.913 -2.955 0.561 -1.007
H -3.049 -0.481 3.497 0.921 -3.170 3.693
H -3.780 1.031 2.925 -0.721 0.685 0.379
H -2.832 0.630 0.713 -0.412 1.099 -1.091
H -2.337 -1.883 0.483 -0.798 -1.396 -1.699
H -1.771 -1.941 2.222 -0.633 1.635 -2.566
H 0.059 -0.231 1.422 -0.020 -0.079 0.579
H 0.127 -1.812 0.679 1.448 -2.156 -0.497
H 0.300 0.634 -2.017 -0.067 0.914 -0.545
H 2.002 -0.501 0.305 -0.117 0.271 -0.670
H 2.205 0.547 -3.414 -0.078 -0.666 -0.694
H 2.077 2.094 -2.642 -0.341 0.523 0.053
H 3.783 1.574 -3.069 -2.592 -0.913 0.204

# N#CC[C@@](O)(C#N)C[SiH3]

Energy above the relaxed shape: 7.092 eV

17
positions, forces
N -0.377 -0.774 -3.666 5.169 -7.008 -16.107
C -0.677 -0.380 -2.745 -5.042 6.772 15.269
C -0.986 0.169 -1.463 -3.221 0.268 1.693
C 0.064 -0.103 -0.428 -6.782 -3.463 4.651
O 0.219 -1.518 -0.204 0.530 1.266 -0.803
C 1.103 0.655 -0.640 17.562 8.891 -5.584
N 2.337 1.301 -1.086 -10.720 -5.454 3.953
C -0.535 0.431 0.991 17.483 5.303 -2.499
Si 0.615 -0.153 2.485 -3.916 -1.723 -0.575
H -1.118 1.261 -1.468 -0.041 -0.338 -0.518
H -1.987 -0.245 -0.999 1.829 0.537 -1.323
H 0.571 -1.758 -1.060 0.358 -1.151 -0.262
H -0.442 1.489 1.001 -0.526 0.950 -0.067
H -1.293 0.092 1.129 -16.325 -6.681 2.449
H 1.851 0.110 2.055 3.405 0.358 -0.912
H 0.273 -1.667 2.684 0.479 1.422 0.137
H 0.334 0.719 3.610 -0.243 0.053 0.498